Computed heats of reaction (gas phase, 298.15 K, ±0.4 to 1 kcal/mol):

reaction: reaction enthalpy (kcal/mol)
COCSCc1ccccc1 + chlorine, ClCl ⇌ COCSCc1ccc(Cl)cc1 + hydrogen chloride, Cl: -29.5
COCSCc1ccccc1 + chlorine, ClCl ⇌ COCSC(Cl)c1ccccc1 + hydrogen chloride, Cl: -27.5
COCSCc1ccccc1 + nitric acid, O[N+](=O)[O-] ⇌ COCSCc1ccccc1[N+](=O)[O-] + water, O: -28.1
COCSCc1ccccc1 + chlorine, ClCl ⇌ COCSCc1cccc(Cl)c1 + hydrogen chloride, Cl: -29.5
CSSCCl + chlorine, ClCl ⇌ ClCSSCCl + hydrogen chloride, Cl: -25.9
CSSCCl + hydrogen, [H][H] ⇌ methanethiol, CS + SCCl: -3.8
CSSCCl + water, O ⇌ CSSCO + hydrogen chloride, Cl: 3.4
CSSCCl + chlorine, ClCl ⇌ CSSC(Cl)Cl + hydrogen chloride, Cl: -24.9
NC(=O)c1coc(C=O)n1 + hydrogen cyanide, C#N ⇌ N#CC(O)c1nc(C(N)=O)co1: -10.9
NC(=O)c1coc(C=O)n1 + water, O ⇌ NC(=O)c1coc(C(O)O)n1: -6.8
NC(=O)c1coc(C=O)n1 + methanol, CO ⇌ COC(O)c1nc(C(N)=O)co1: -12.1
NC(=O)c1coc(C=O)n1 + methane, C ⇌ formaldehyde, C=O + Cc1nc(C(N)=O)co1: 4.2
C=Cc1cc(OC(C)=O)cc(C(F)(F)F)n1 + chlorine, ClCl ⇌ C=Cc1cc(OC(C)=O)c(Cl)c(C(F)(F)F)n1 + hydrogen chloride, Cl: -23.6
C=Cc1cc(OC(C)=O)cc(C(F)(F)F)n1 + hydrogen chloride, Cl ⇌ CC(=O)Oc1cc(CCCl)nc(C(F)(F)F)c1: -13.3
C=Cc1cc(OC(C)=O)cc(C(F)(F)F)n1 + nitric acid, O[N+](=O)[O-] ⇌ C=Cc1nc(C(F)(F)F)cc(OC(C)=O)c1[N+](=O)[O-] + water, O: -21.1